## Conformers (computed, gas phase, atoms numbered as in the SMILES, hydrogens last, ±0.1 kcal/mol)

### C[C@@H](c1nccs1)[C@@H]1CCc2sccc2[C@H]1S[C@H]1CCN[C@@H]1Cl

conformer: shape | ΔE (kcal/mol)
- 1: C1-C2-C3-N4 177°; C1-C2-C8-C9 80°; C15-C16-S17-C18 72°; C16-S17-C18-C19 172° | 0.00
- 2: C1-C2-C3-N4 65°; C1-C2-C8-C9 -178°; C15-C16-S17-C18 -65°; C16-S17-C18-C19 171° | 0.45
- 3: C1-C2-C3-N4 65°; C1-C2-C8-C9 -177°; C15-C16-S17-C18 -132°; C16-S17-C18-C19 -51° | 0.61
- 4: C1-C2-C3-N4 -166°; C1-C2-C8-C9 -76°; C15-C16-S17-C18 81°; C16-S17-C18-C19 -170° | 0.92
- 5: C1-C2-C3-N4 105°; C1-C2-C8-C9 -55°; C15-C16-S17-C18 -94°; C16-S17-C18-C19 170° | 1.65

### C[C@@H](c1ncn[nH]1)[C@@H]1[C@@H]2CCC[C@@H]21

- 1: C1-C2-C3-N4 -43°; C1-C2-C8-C9 160° | 0.00
- 2: C1-C2-C3-N4 -67°; C1-C2-C8-C9 180° | 0.29
- 3: C1-C2-C3-N4 -41°; C1-C2-C8-C9 158° | 0.89

### C[C@@H](c1ncn[nH]1)[C@H]1[C@@H]2CCC[C@@H]21

- 1: C1-C2-C3-N4 -39°; C1-C2-C8-C9 85° | 0.00
- 2: C1-C2-C3-N4 42°; C1-C2-C8-C9 -152° | 1.50
- 3: C1-C2-C3-N4 -69°; C1-C2-C8-C9 -43° | 1.74
- 4: C1-C2-C3-N4 -158°; C1-C2-C8-C9 -161° | 1.99
- 5: C1-C2-C3-N4 39°; C1-C2-C8-C9 -47° | 3.15